**Bond strengths, computed (isolated molecules, 298.15 K, some bonds left out, from a machine-learned potential, ±0.4 kcal/mol)**

OCn1cnnn1

| bond | radicals formed | bond dissociation enthalpy (kcal/mol) |
| --- | --- | --- |
| C-O | [OH] + [CH2]n1cnnn1 | 92.2 |
| C-H | O[CH]n1cnnn1 + [H] | 93.7 |
| C-N | [CH2]O + C1=NN=N[N]1 | 98.1 |
| O-H | [O]Cn1cnnn1 + [H] | 107.9 |
| C-H | OCn1[c]nnn1 + [H] | 121.2 |

N#CCNCCl

| bond | radicals formed | bond dissociation enthalpy (kcal/mol) |
| --- | --- | --- |
| C-N | [CH2]C#N + [NH]CCl | 76.8 |
| C-Cl | [CH2]NCC#N + [Cl] | 81.3 |
| C-H | N#C[CH]NCCl + [H] | 85.1 |
| C-N | N#CC[NH] + [CH2]Cl | 86.8 |
| C-H | N#CCN[CH]Cl + [H] | 96.5 |
| N-H | N#CC[N]CCl + [H] | 100.8 |
| C-C | [C]#N + [CH2]NCCl | 111.5 |

CSC(Br)CO

| bond | radicals formed | bond dissociation enthalpy (kcal/mol) |
| --- | --- | --- |
| C-Br | CS[CH]CO + [Br] | 64.6 |
| C-S | C[S] + OC[CH]Br | 73.2 |
| C-S | [CH3] + OCC([S])Br | 75.8 |
| C-C | CS[CH]Br + [CH2]O | 81.6 |
| C-O | [CH2]C(Br)SC + [OH] | 93.3 |
| C-H | CS[C](Br)CO + [H] | 94.0 |
| C-H | [CH2]SC(Br)CO + [H] | 95.1 |
| O-H | CSC(Br)C[O] + [H] | 107.4 |

N#Cn1nccc1NN

| bond | radicals formed | bond dissociation enthalpy (kcal/mol) |
| --- | --- | --- |
| N-N | N#Cn1nccc1[NH] + [NH2] | 50.0 |
| N-H | N#Cn1nccc1[N]N + [H] | 74.7 |
| N-H | N#Cn1nccc1N[NH] + [H] | 83.0 |
| C-N | N#Cn1[c]ccn1 + [NH]N | 92.7 |
| C-N | [C]#N + NNC1=CC=N[N]1 | 96.0 |
| C-H | N#Cn1n[c]cc1NN + [H] | 117.0 |
| C-H | N#Cn1nc[c]c1NN + [H] | 121.5 |

C=CC[SiH2]C

| bond | radicals formed | bond dissociation enthalpy (kcal/mol) |
| --- | --- | --- |
| C-Si | [CH2]C=C + C[SiH2] | 74.3 |
| C-H | C=C[CH][SiH2]C + [H] | 86.5 |
| C-Si | C=CC[SiH2] + [CH3] | 90.9 |
| Si-H | C=CC[SiH]C + [H] | 93.1 |
| C-C | [CH]=C + [CH2][SiH2]C | 99.0 |
| C-H | [CH2][SiH2]CC=C + [H] | 101.3 |
| C-H | C=[C]C[SiH2]C + [H] | 106.9 |
| C-H | [CH]=CC[SiH2]C + [H] | 111.3 |

CCC1C=C1Cl

| bond | radicals formed | bond dissociation enthalpy (kcal/mol) |
| --- | --- | --- |
| C-C | [CH3] + [CH2]C1C=C1Cl | 85.5 |
| C-C | [CH2]C + ClC1=C[CH]1 | 89.7 |
| C-Cl | CCC1[C]=C1 + [Cl] | 90.6 |
| C-H | CC[C]1C=C1Cl + [H] | 90.8 |
| C-H | C[CH]C1C=C1Cl + [H] | 94.9 |
| C-H | [CH2]CC1C=C1Cl + [H] | 101.6 |
| C-H | CCC1[C]=C1Cl + [H] | 109.6 |

COCC=CNC(C)=O

| bond | radicals formed | bond dissociation enthalpy (kcal/mol) |
| --- | --- | --- |
| C-O | C[O] + [CH2]C=CNC(C)=O | 70.2 |
| C-H | CO[CH]C=CNC(C)=O + [H] | 79.2 |
| C-O | [CH3] + CC(=O)NC=CC[O] | 82.9 |
| C-N | COCC=C[NH] + C[C]=O | 84.2 |
| C-C | COCC=CN[C]=O + [CH3] | 89.3 |
| N-H | COCC=C[N]C(C)=O + [H] | 95.8 |
| C-H | [CH2]OCC=CNC(C)=O + [H] | 97.2 |
| C-H | [CH2]C(=O)NC=CCOC + [H] | 97.8 |
| C-C | [CH2]OC + [CH]=CNC(C)=O | 100.4 |
| C-H | COC[C]=CNC(C)=O + [H] | 112.2 |
| C-N | [CH]=CCOC + CC([NH])=O | 112.4 |
| C-H | COCC=[C]NC(C)=O + [H] | 113.3 |

O=[N+]([O-])C1NCCCO1

| bond | radicals formed | bond dissociation enthalpy (kcal/mol) |
| --- | --- | --- |
| C-N | O=[N+][O-] + [CH]1NCCCO1 | 55.7 |
| C-H | O=[N+]([O-])C1N[CH]CCO1 + [H] | 90.8 |
| C-H | O=[N+]([O-])C1NCC[CH]O1 + [H] | 97.0 |
| C-H | O=[N+]([O-])C1NC[CH]CO1 + [H] | 98.8 |